Calculated positions (Å), relaxed molecules. Atoms in no particular order

C1: at (-1.778, -2.045, -0.438)
Br2: at (2.226, 1.984, 2.547)
O3: at (-0.107, 0.465, 2.675)
C4: at (1.249, -0.089, 0.822)
O5: at (-0.131, 1.942, 1.037)
H6: at (-0.240, -1.413, -3.393)
C7: at (0.468, -0.783, -1.458)
Cl8: at (-2.663, -2.802, -2.876)
C9: at (-1.541, -2.030, -1.807)
H10: at (1.701, -0.794, 1.518)
C11: at (0.251, -0.773, -0.081)
H12: at (2.053, 0.334, 0.227)
C13: at (-0.880, -1.421, 0.418)
H14: at (-0.275, 3.354, -0.384)
H15: at (-0.604, 1.180, 3.090)
C16: at (0.636, 1.013, 1.677)
C17: at (-0.417, -1.408, -2.328)
H18: at (0.590, 1.898, -0.910)
H19: at (-1.064, -1.433, 1.481)
C20: at (0.443, 2.597, -0.088)
H21: at (-2.655, -2.543, -0.052)
H22: at (1.350, -0.301, -1.863)
H23: at (1.387, 3.065, 0.186)

Bonds of each atom but hydrogen, with their lengths:
C1: C9 1.389, C13 1.389, H21 1.080
Br2: C16 2.056
O3: H15 0.965, C16 1.360
C4: H10 1.089, C11 1.510, H12 1.086, C16 1.524
O5: C16 1.364, C20 1.423
C7: C11 1.394, C17 1.390, H22 1.084
Cl8: C9 1.731
C9: C1 1.389, Cl8 1.731, C17 1.386
C11: C4 1.510, C7 1.394, C13 1.396
C13: C1 1.389, C11 1.396, H19 1.079
C16: Br2 2.056, O3 1.360, C4 1.524, O5 1.364
C17: H6 1.080, C7 1.390, C9 1.386
C20: O5 1.423, H14 1.085, H18 1.089, H23 1.089

Aromatic bonds: C1:C9, C1:C13, C7:C11, C7:C17, C9:C17, C11:C13

SMILES: CO[C@](O)(Br)Cc1ccc(Cl)cc1

Atoms in the order of the SMILES: C20, O5, C16, O3, Br2, C4, C11, C13, C1, C9, Cl8, C17, C7


H1: at (-1.230, 1.147, 2.237)
C2: at (2.269, -0.678, -1.124)
H3: at (0.166, 0.912, -1.643)
C4: at (0.146, 0.490, -0.645)
H5: at (3.064, -1.340, -0.816)
H6: at (-1.645, 1.463, -0.227)
H7: at (-3.153, 0.035, 1.471)
C8: at (1.247, -0.384, -0.298)
C9: at (2.364, -0.140, -2.444)
N10: at (-2.333, -0.518, 1.680)
C11: at (-1.125, 0.300, 1.558)
N12: at (2.442, 0.294, -3.516)
H13: at (-2.309, -1.265, 0.998)
H14: at (-0.283, -0.284, 1.922)
C15: at (-0.879, 0.805, 0.167)
H16: at (1.261, -0.839, 0.683)

Bonds of each atom but hydrogen, with their lengths:
C2: H5 1.079, C8 1.347, C9 1.429
C4: H3 1.084, C8 1.448, C15 1.345
C8: C2 1.347, C4 1.448, H16 1.081
C9: C2 1.429, N12 1.159
N10: H7 1.011, C11 1.464, H13 1.012
C11: H1 1.091, N10 1.464, H14 1.087, C15 1.500
N12: C9 1.159
C15: C4 1.345, H6 1.084, C11 1.500

Double bonds: C2=C8, C4=C15
Triple bond: C9#N12

C2=C8 Z: C9 and C4 on the same side
C4=C15 Z: C8 and C11 on the same side

SMILES: N#C/C=C\C=C/CN

Atoms in the order of the SMILES: N12, C9, C2, C8, C4, C15, C11, N10


C1: at (1.639, 0.598, 1.956)
H2: at (0.781, 2.507, -1.132)
H3: at (4.579, -2.677, 1.507)
H4: at (3.201, 0.091, 3.340)
H5: at (-2.083, 0.377, 1.067)
H6: at (0.850, -1.157, -0.818)
H7: at (-1.605, 3.087, -1.054)
O8: at (-1.357, -0.941, -2.558)
H9: at (-4.644, -0.625, -1.242)
C10: at (-3.750, -1.194, -1.489)
C11: at (3.089, -1.319, 1.726)
C12: at (-2.271, 1.037, -1.018)
H13: at (-0.315, 1.959, 0.967)
H14: at (1.346, 1.479, 2.513)
H15: at (0.398, 0.911, -1.793)
C16: at (-1.346, 2.148, -1.547)
S17: at (-2.595, -0.138, -2.371)
C18: at (1.361, -0.873, 0.094)
H19: at (-1.298, -0.674, -0.113)
H20: at (4.770, -1.667, 2.806)
C21: at (2.691, -0.182, 2.425)
H22: at (2.701, -2.541, 0.003)
N23: at (4.106, -2.145, 2.219)
C24: at (-0.173, 1.123, 0.275)
C25: at (0.957, 0.273, 0.788)
H26: at (-3.254, 1.420, -0.739)
H27: at (-3.272, -1.584, -0.593)
C28: at (-1.511, 0.365, 0.141)
H29: at (-3.998, -2.008, -2.163)
C30: at (0.049, 1.701, -1.127)
H31: at (-1.450, 2.301, -2.622)
C32: at (2.408, -1.655, 0.553)

Bonds of each atom but hydrogen, with their lengths:
C1: H14 1.083, C21 1.391, C25 1.391
O8: S17 1.487
C10: H9 1.088, S17 1.796, H27 1.088, H29 1.086
C11: C21 1.393, N23 1.400, C32 1.397
C12: C16 1.539, S17 1.821, H26 1.091, C28 1.540
C16: H7 1.092, C12 1.539, C30 1.524, H31 1.091
S17: O8 1.487, C10 1.796, C12 1.821
C18: H6 1.083, C25 1.399, C32 1.385
C21: C1 1.391, H4 1.083, C11 1.393
N23: H3 1.007, C11 1.400, H20 1.007
C24: H13 1.094, C25 1.504, C28 1.544, C30 1.533
C25: C1 1.391, C18 1.399, C24 1.504
C28: H5 1.088, C12 1.540, H19 1.091, C24 1.544
C30: H2 1.089, H15 1.091, C16 1.524, C24 1.533
C32: C11 1.397, C18 1.385, H22 1.083

Double bond: O8=S17
Aromatic bonds: C1:C21, C1:C25, C11:C21, C11:C32, C18:C25, C18:C32

C24 [C@H]: H13, C25, C28 anticlockwise seen from C30

SMILES: C[S@](=O)[C@@H]1CC[C@H](c2ccc(N)cc2)C1

Atoms in the order of the SMILES: C10, S17, O8, C12, C16, C30, C24, C25, C18, C32, C11, N23, C21, C1, C28


H1: at (0.247, -2.488, -1.216)
H2: at (2.622, 3.149, 2.587)
H3: at (-1.486, 0.837, -0.363)
C4: at (0.369, -0.108, 0.243)
C5: at (-1.386, -1.084, -1.441)
H6: at (1.281, 4.085, 1.924)
C7: at (2.047, 3.350, 1.685)
H8: at (-2.476, -1.134, -1.459)
C9: at (-0.967, -0.116, -0.367)
O10: at (-0.767, -0.639, 0.957)
C11: at (-0.847, -2.496, -1.270)
C12: at (1.444, 2.124, 1.175)
H13: at (-1.231, -2.590, 0.609)
C14: at (0.946, 1.108, 0.758)
H15: at (-1.118, -3.087, -2.143)
H16: at (2.715, 3.783, 0.944)
H17: at (-1.065, -0.679, -2.405)
O18: at (-1.404, -3.154, -0.152)
H19: at (1.078, -0.866, -0.063)

Bonds of each atom but hydrogen, with their lengths:
C4: C9 1.469, O10 1.443, C14 1.441, H19 1.082
C5: H8 1.091, C9 1.505, C11 1.521, H17 1.094
C7: H2 1.088, H6 1.088, C12 1.458, H16 1.088
C9: H3 1.085, C4 1.469, C5 1.505, O10 1.438
O10: C4 1.443, C9 1.438
C11: H1 1.095, C5 1.521, H15 1.089, O18 1.412
C12: C7 1.458, C14 1.206
C14: C4 1.441, C12 1.206
O18: C11 1.412, H13 0.963

Triple bond: C12#C14

SMILES: CC#C[C@H]1O[C@@H]1CCO

Atoms in the order of the SMILES: C7, C12, C14, C4, O10, C9, C5, C11, O18


H1: at (1.242, 2.076, 1.403)
H2: at (-2.859, 2.201, 2.964)
C3: at (0.990, 0.283, -1.191)
C4: at (0.590, 0.718, 0.209)
H5: at (-3.161, 0.714, 2.033)
O6: at (2.372, -0.029, -1.203)
H7: at (0.707, -1.209, -2.670)
H8: at (2.315, -2.520, -0.808)
C9: at (-0.878, 1.081, 0.331)
H10: at (0.814, -0.094, 0.909)
H11: at (-3.206, 2.265, 1.213)
H12: at (2.803, 0.675, -0.705)
C13: at (1.374, -3.068, -0.857)
H14: at (0.797, 1.129, -1.863)
C15: at (0.235, -2.096, -0.763)
O16: at (1.429, 1.832, 0.488)
H17: at (1.343, -3.565, -1.829)
C18: at (-2.712, 1.707, 2.008)
H19: at (1.307, -3.805, -0.064)
H20: at (-1.503, 0.216, 0.105)
O21: at (-0.653, -2.212, 0.059)
H22: at (-0.801, -0.653, -1.924)
H23: at (-1.136, 1.871, -0.381)
C24: at (-1.245, 1.572, 1.714)
O25: at (-0.400, 1.837, 2.548)
C26: at (0.234, -0.928, -1.729)

Bonds of each atom but hydrogen, with their lengths:
C3: C4 1.520, O6 1.417, H14 1.098, C26 1.526
C4: C3 1.520, C9 1.517, H10 1.095, O16 1.422
O6: C3 1.417, H12 0.964
C9: C4 1.517, H20 1.091, H23 1.094, C24 1.513
C13: H8 1.090, C15 1.500, H17 1.092, H19 1.085
C15: C13 1.500, O21 1.216, C26 1.516
O16: H1 0.965, C4 1.422
C18: H2 1.086, H5 1.090, H11 1.090, C24 1.502
O21: C15 1.216
C24: C9 1.513, C18 1.502, O25 1.216
O25: C24 1.216
C26: C3 1.526, H7 1.090, C15 1.516, H22 1.089

Double bonds: C15=O21, C24=O25

C3 [C@H]: H14, O6, C4 anticlockwise seen from C26
C4 [C@@H]: H10, O16, C9 clockwise seen from C3

SMILES: CC(=O)C[C@H](O)[C@@H](O)CC(C)=O

Atoms in the order of the SMILES: C13, C15, O21, C26, C3, O6, C4, O16, C9, C24, C18, O25


H1: at (1.068, -1.996, 0.109)
C2: at (1.423, -0.483, 1.547)
H3: at (2.292, -0.032, 1.078)
C4: at (-0.911, 0.197, -0.707)
H5: at (-0.392, -1.485, 0.986)
H6: at (-1.951, 2.616, -3.304)
C7: at (-1.275, 1.132, -1.728)
H8: at (-1.715, -0.136, -0.047)
C9: at (0.531, -1.135, 0.510)
H10: at (1.733, -1.203, 2.298)
N11: at (0.287, -0.216, -0.582)
C12: at (-1.647, 1.921, -2.562)
Cl13: at (0.556, 0.819, 2.405)

Bonds of each atom but hydrogen, with their lengths:
C2: H3 1.086, C9 1.515, H10 1.086, Cl13 1.784
C4: C7 1.431, H8 1.092, N11 1.273
C7: C4 1.431, C12 1.207
C9: H1 1.091, C2 1.515, H5 1.096, N11 1.448
N11: C4 1.273, C9 1.448
C12: H6 1.061, C7 1.207
Cl13: C2 1.784

Double bond: C4=N11
Triple bond: C7#C12

C4=N11 E: C7 and C9 on opposite sides

SMILES: C#C/C=N/CCCl

Atoms in the order of the SMILES: C12, C7, C4, N11, C9, C2, Cl13